# Proton affinities, calculated (isolated molecules, 298.15 K, ±0.5 kcal/mol)

## CC(=O)OCC(C)(C)N(C)C

{"ion_formed": "CC(=O)OCC(C)(C)[NH+](C)C", "atom": "N", "proton_affinity_kcal_per_mol": 239.3}

## CC(=O)OCC(C)(C)O

{"ion_formed": "CC(=[OH+])OCC(C)(C)O", "atom": "O", "proton_affinity_kcal_per_mol": 211.0}
{"ion_formed": "CC(=O)[OH+]CC(C)(C)O", "atom": "O", "proton_affinity_kcal_per_mol": 190.0}

## CC(=O)OCC(C)(C)S

{"ion_formed": "CC(=[OH+])OCC(C)(C)S", "atom": "O", "proton_affinity_kcal_per_mol": 199.6}
{"ion_formed": "CC(=O)OCC(C)(C)[SH2+]", "atom": "S", "proton_affinity_kcal_per_mol": 194.5}
{"ion_formed": "CC(=O)[OH+]CC(C)(C)S", "atom": "O", "proton_affinity_kcal_per_mol": 184.6}

## CC(=O)OCC(C)(C)[N+](=O)[O-]

{"ion_formed": "CC(=[OH+])OCC(C)(C)[N+](=O)[O-]", "atom": "O", "proton_affinity_kcal_per_mol": 200.3}

## CC(=O)OCC(C)(C)c1ccccc1

{"ion_formed": "CC(=[OH+])OCC(C)(C)c1ccccc1", "atom": "O", "proton_affinity_kcal_per_mol": 207.6}
{"ion_formed": "CC(=O)[OH+]CC(C)(C)c1ccccc1", "atom": "O", "proton_affinity_kcal_per_mol": 188.6}

## CC(C)(Br)CC#N

{"ion_formed": "CC(C)(Br)CC#[NH+]", "atom": "N", "proton_affinity_kcal_per_mol": 189.3}

## CC(C)(Br)CC(=O)O

{"ion_formed": "CC(C)(Br)CC(O)=[OH+]", "atom": "O", "proton_affinity_kcal_per_mol": 197.6}
{"ion_formed": "CC(C)(Br)CC(=O)[OH2+]", "atom": "O", "proton_affinity_kcal_per_mol": 178.9}

## CC(C)(Br)CC(N)=O

{"ion_formed": "CC(C)(Br)CC(N)=[OH+]", "atom": "O", "proton_affinity_kcal_per_mol": 213.1}